Conformers, computed (isolated molecules, atoms numbered as in the SMILES, hydrogens last, ±0.4 kJ/mol)

**Cc1cc(N(C)C[Si](C)(C)C)c(F)cn1**

conformer,shape,energy above the lowest (kJ/mol)
1,C3-C4-N5-C6 3°; C4-N5-C7-Si8 -131°; N5-C7-Si8-C9 -176°,0.0
2,C3-C4-N5-C6 -2°; C4-N5-C7-Si8 130°; N5-C7-Si8-C9 -179°,0.3
3,C3-C4-N5-C6 -178°; C4-N5-C7-Si8 103°; N5-C7-Si8-C9 -62°,3.9
4,C3-C4-N5-C6 -179°; C4-N5-C7-Si8 102°; N5-C7-Si8-C9 -62°,4.9
5,C3-C4-N5-C6 160°; C4-N5-C7-Si8 77°; N5-C7-Si8-C9 132°,5.9

**Cc1cc(N(C)c2cn[nH]c2)ccc1OC[N+](=O)[O-]**

conformer,shape,energy above the lowest (kJ/mol)
1,C3-C4-N5-C6 155°; C4-N5-C7-C8 3°; C13-C14-O15-C16 -7°; C14-O15-C16-N17 77°; O15-C16-N17-O18 14°,0.0
2,C3-C4-N5-C6 176°; C4-N5-C7-C8 144°; C13-C14-O15-C16 -7°; C14-O15-C16-N17 -172°; O15-C16-N17-O18 7°,9.6
3,C3-C4-N5-C6 -4°; C4-N5-C7-C8 -129°; C13-C14-O15-C16 1°; C14-O15-C16-N17 -180°; O15-C16-N17-O18 179°,11.4
4,C3-C4-N5-C6 109°; C4-N5-C7-C8 -46°; C13-C14-O15-C16 2°; C14-O15-C16-N17 177°; O15-C16-N17-O18 -1°,12.2
5,C3-C4-N5-C6 107°; C4-N5-C7-C8 139°; C13-C14-O15-C16 3°; C14-O15-C16-N17 177°; O15-C16-N17-O18 179°,15.2

**Cc1cc(N(CC(=O)CO)Cc2nnns2)sn1**

conformer,shape,energy above the lowest (kJ/mol)
1,C3-C4-N5-C6 -164°; C4-N5-C6-C7 65°; N5-C6-C7-O8 9°; C6-C7-C9-O10 -177°; C7-C9-O10-H27 -2°; hydrogen bond O10-H···O8 2.06 Å,0.0
2,C3-C4-N5-C6 -1°; C4-N5-C6-C7 -63°; N5-C6-C7-O8 147°; C6-C7-C9-O10 179°; C7-C9-O10-H27 5°; hydrogen bond O10-H···O8 2.04 Å,1.4
3,C3-C4-N5-C6 175°; C4-N5-C6-C7 89°; N5-C6-C7-O8 22°; C6-C7-C9-O10 -171°; C7-C9-O10-H27 -11°; hydrogen bond O10-H···O8 2.09 Å,2.0
4,C3-C4-N5-C6 168°; C4-N5-C6-C7 165°; N5-C6-C7-O8 -20°; C6-C7-C9-O10 171°; C7-C9-O10-H27 11°; hydrogen bond O10-H···O8 2.07 Å,2.4
5,C3-C4-N5-C6 4°; C4-N5-C6-C7 -91°; N5-C6-C7-O8 -11°; C6-C7-C9-O10 176°; C7-C9-O10-H27 4°; hydrogen bond O10-H···O8 2.05 Å,4.6

**Cc1cc(N)c(NO)c(B(O)O)c1C(=O)O**

conformer,shape,energy above the lowest (kJ/mol)
1,C3-C4-N5-H21 -21°; C4-C6-N7-O8 92°; C6-N7-O8-H24 58°; C6-C9-B10-O11 70°; C9-B10-O11-H25 -175°; hydrogen bond O8-H···O11 2.18 Å,0.0
2,C3-C4-N5-H21 -157°; C4-C6-N7-O8 91°; C6-N7-O8-H24 -118°; C6-C9-B10-O11 96°; C9-B10-O11-H25 -179°,11.0
3,C3-C4-N5-H21 -25°; C4-C6-N7-O8 97°; C6-N7-O8-H24 -112°; C6-C9-B10-O11 113°; C9-B10-O11-H25 -177°; hydrogen bond N7-H···O12 2.22 Å,15.6
4,C3-C4-N5-H21 -24°; C4-C6-N7-O8 -93°; C6-N7-O8-H24 -55°; C6-C9-B10-O11 95°; C9-B10-O11-H25 -178°; hydrogen bond O8-H···O12 2.18 Å,16.3